Distorted molecules: computed positions (Å) and forces (eV/Å, ±0.009); atoms in the order of the SMILES, hydrogens last

**C=CC[C@](N)(O)C(=O)O**

Energy above the relaxed shape: 3.187 eV

atom x y z Fx Fy Fz
C1 -0.437 -1.066 -2.320 3.144 -4.041 -4.483
C2 -1.042 -0.348 -1.430 1.968 -2.174 2.292
C3 -0.804 -0.712 -0.010 -1.656 3.663 1.095
C4 -0.114 0.631 0.840 4.909 -11.853 -1.608
N5 0.181 -0.077 2.098 -3.202 2.805 2.785
O6 -0.784 1.662 0.768 -3.243 5.582 0.153
C7 1.318 0.652 0.209 0.032 5.843 -2.582
O8 1.554 1.622 -0.602 -0.850 -3.540 2.629
O9 2.257 -0.159 0.636 0.645 1.084 -2.095
H10 -0.540 -0.869 -3.452 0.255 -0.143 1.972
H11 0.351 -2.078 -2.142 -2.706 3.067 -0.088
H12 -1.428 0.531 -1.746 -1.861 2.542 -0.494
H13 -1.861 -0.642 0.483 1.919 -1.188 -0.259
H14 -0.105 -1.554 0.064 -0.969 -0.065 0.376
H15 0.330 0.805 2.690 0.281 -1.815 -0.056
H16 -0.778 -0.409 2.496 2.125 0.497 -0.882
H17 -0.303 2.158 0.109 0.151 1.314 -0.729
H18 1.813 -0.743 1.201 -0.943 -1.580 1.975

**CC(=O)O[C@H]1CCC=C1C(C)(C)C**

Energy above the relaxed shape: 1.737 eV

atom x y z Fx Fy Fz
C1 1.901 -3.272 -0.853 -0.011 -0.023 -0.031
C2 0.731 -2.720 -0.092 0.060 0.064 0.002
O3 -0.189 -3.370 0.337 -0.043 -0.047 0.006
O4 0.836 -1.387 0.044 0.004 -0.070 -0.033
C5 -0.261 -0.745 0.751 -0.037 0.153 -0.107
C6 -0.046 -0.827 2.260 -0.001 -0.043 0.008
C7 0.756 0.434 2.609 0.046 -0.004 0.066
C8 0.409 1.361 1.477 -0.136 0.059 -0.283
C9 -0.174 0.733 0.448 -0.589 0.726 -1.526
C10 -0.791 1.452 -1.094 3.158 -4.152 8.559
C11 -0.361 2.821 -0.911 -0.300 2.017 -1.576
C12 -2.211 1.159 -0.892 -1.623 0.658 -1.562
C13 -0.066 0.627 -2.047 -0.110 0.169 -2.511
H14 1.803 -4.349 -0.935 0.003 0.017 0.002
H15 1.936 -2.822 -1.844 0.002 -0.008 0.014
H16 2.827 -3.016 -0.343 0.007 0.007 0.013
H17 -1.181 -1.226 0.428 -0.016 -0.032 0.004
H18 -1.021 -0.788 2.746 -0.001 0.003 0.002
H19 0.432 -1.761 2.546 -0.001 0.003 0.011
H20 1.831 0.240 2.632 -0.008 -0.005 0.006
H21 0.484 0.842 3.583 -0.007 -0.008 0.012
H22 0.630 2.419 1.506 0.026 0.027 0.031
H23 -0.752 3.237 -1.840 0.201 1.191 -0.178
H24 -0.813 3.368 -0.082 -0.125 -0.338 -0.040
H25 0.715 2.990 -0.889 -0.085 -0.323 -0.057
H26 -2.690 1.668 -0.055 0.327 0.089 -0.056
H27 -2.601 1.578 -1.820 -1.178 -0.085 -0.138
H28 -2.493 0.107 -0.860 0.348 0.027 -0.063
H29 1.020 0.708 -2.030 -0.161 0.214 0.226
H30 -0.326 -0.431 -2.068 -0.187 0.195 0.228
H31 -0.437 1.085 -2.966 0.435 -0.486 -1.032

**CP(C)[C@H](O)CC(=O)CO**

Energy above the relaxed shape: 10.615 eV

atom x y z Fx Fy Fz
C1 -2.949 -0.119 -1.429 -4.227 -5.595 8.682
P2 -1.852 -1.152 -0.258 -2.925 -0.479 -0.064
C3 -2.395 -0.378 1.450 -1.698 -6.657 -1.048
C4 -0.347 -0.250 -0.674 -6.183 3.977 22.437
O5 -0.217 -0.082 -1.763 5.793 1.619 -23.651
C6 0.654 -0.512 0.363 6.195 0.523 -7.417
C7 1.947 0.476 -0.009 0.059 1.968 -2.841
O8 2.019 1.428 -0.977 -0.546 -4.810 4.930
C9 3.252 0.140 0.733 -9.848 0.554 4.383
O10 4.181 0.906 0.567 6.635 9.658 -5.340
H11 -2.951 0.731 -0.975 0.479 5.967 1.479
H12 -4.208 -0.431 -1.131 3.458 0.397 -0.595
H13 -2.970 -0.306 -2.335 0.694 -1.052 -8.529
H14 -1.598 -0.809 2.032 -0.026 -0.062 0.876
H15 -2.263 0.601 1.372 -0.270 4.365 0.005
H16 -3.468 -0.915 1.791 2.973 1.970 -0.996
H17 -0.614 1.083 -0.360 -0.415 -1.853 1.337
H18 0.495 0.572 -2.042 -0.967 -1.118 0.598
H19 0.423 -0.413 1.335 -0.748 -0.438 3.158
H20 1.178 -1.390 -0.205 -0.476 0.018 2.347
H21 2.921 0.099 1.932 -0.177 0.673 -1.890
H22 3.580 -0.754 0.779 1.247 -7.213 -0.975
H23 3.903 1.595 -0.261 0.970 -2.413 3.115

**CC(=O)OC[C@H](C=O)c1ccc(Cl)cc1**

Energy above the relaxed shape: 5.524 eV

atom x y z Fx Fy Fz
C1 2.139 -0.833 -2.504 2.316 -3.875 -3.201
C2 2.014 0.228 -1.603 -1.383 1.101 0.877
O3 1.840 1.351 -2.000 0.162 0.856 1.218
O4 1.948 -0.249 -0.337 -0.466 1.513 0.501
C5 1.666 0.744 0.656 4.127 -0.853 3.923
C6 0.367 1.309 0.768 -4.361 -1.857 -4.768
C7 0.120 2.232 1.774 -4.197 1.665 1.447
O8 0.807 2.478 2.679 3.489 1.007 3.522
C9 -0.753 0.200 0.716 0.752 3.726 -7.804
C10 -1.458 0.030 -0.705 1.618 0.408 4.693
C11 -2.359 -0.981 -0.643 1.349 5.131 -7.750
C12 -2.652 -1.746 0.306 -4.262 -5.851 2.192
Cl13 -3.839 -2.966 0.376 -1.369 -0.752 -1.159
C14 -2.034 -1.670 1.381 6.097 0.891 13.662
C15 -0.983 -0.671 1.644 -2.009 -1.393 2.304
H16 2.997 -1.522 -2.225 -0.440 1.124 -0.493
H17 1.376 -1.591 -2.466 -0.967 0.204 0.227
H18 2.222 -0.469 -3.560 0.110 -0.403 1.129
H19 1.876 0.160 1.808 -0.099 1.777 -3.557
H20 2.290 1.682 0.523 0.320 -1.620 0.289
H21 0.167 1.993 -0.109 0.106 -0.945 0.107
H22 -0.904 2.736 1.825 0.560 -0.562 -0.943
H23 -1.401 0.719 -1.556 0.350 -0.386 0.589
H24 -2.915 -1.140 -1.483 -1.427 -0.205 -2.563
H25 -2.231 -2.201 2.534 -0.009 0.861 -4.022
H26 -0.597 -0.304 2.627 -0.366 -1.561 -0.419

**C=C[C@H](C=O)S/C=C/N**

Energy above the relaxed shape: 1.752 eV

atom x y z Fx Fy Fz
C1 0.545 3.236 0.847 0.860 2.493 4.482
C2 0.119 2.487 -0.110 -1.251 0.121 -3.192
C3 0.341 1.050 -0.203 -0.288 -1.173 -2.965
C4 0.963 0.626 -1.580 0.737 -0.050 -0.393
O5 1.888 -0.183 -1.704 -2.001 1.559 0.263
S6 -1.278 0.220 -0.233 -0.400 -0.963 0.172
C7 -0.840 -1.562 -0.279 1.152 6.114 -7.915
C8 -0.924 -2.220 0.748 -0.284 -8.809 6.005
N9 -0.760 -3.757 0.763 -2.557 5.752 -6.235
H10 0.298 4.335 0.891 0.462 -1.336 -0.238
H11 1.011 2.838 1.831 -0.623 0.515 -1.987
H12 -0.408 3.000 -0.981 0.648 -0.928 1.109
H13 0.934 0.615 0.526 1.105 -0.482 1.673
H14 0.448 1.140 -2.489 0.737 -0.826 1.141
H15 -0.478 -1.862 -1.301 -0.477 -0.132 1.389
H16 -1.259 -1.899 1.702 -0.146 0.548 0.506
H17 -0.505 -4.054 1.576 2.220 -2.314 5.745
H18 -0.245 -4.076 -0.045 0.106 -0.089 0.439

**CC(=O)/N=C/S(C)(=O)=O**

Energy above the relaxed shape: 1.682 eV

atom x y z Fx Fy Fz
C1 -0.454 -0.142 2.843 0.341 1.061 0.791
C2 -0.843 -0.786 1.632 -4.287 -4.012 -3.062
O3 -1.760 -1.691 1.558 3.969 3.662 -0.049
N4 -0.121 -0.335 0.391 2.513 -3.157 7.049
C5 -0.781 0.105 -0.486 -3.409 2.152 -5.250
S6 0.012 0.587 -1.990 -1.520 -2.400 -2.749
C7 1.571 -0.032 -1.820 5.350 6.949 0.155
O8 -0.594 -0.136 -3.100 0.198 0.255 1.364
O9 -0.012 1.979 -2.073 0.196 2.746 0.388
H10 -1.011 -0.481 3.697 -0.214 -0.190 0.113
H11 -0.564 0.934 2.714 0.110 0.094 0.121
H12 0.584 -0.355 2.953 0.961 0.077 0.422
H13 -1.852 0.224 -0.596 -0.455 0.014 0.392
H14 1.640 -1.006 -1.766 0.043 -4.897 0.546
H15 2.254 0.318 -2.755 -2.066 -0.674 1.866
H16 2.162 0.538 -0.905 -1.730 -1.678 -2.096

**CC(=O)N/C=C(/C(F)F)C1CC1**

Energy above the relaxed shape: 1.018 eV

atom x y z Fx Fy Fz
C1 -2.327 -2.652 -1.039 -1.288 -1.353 -3.293
C2 -2.136 -1.166 -1.183 -0.194 -0.080 -0.356
O3 -2.963 -0.443 -1.697 0.026 0.048 0.064
N4 -0.955 -0.678 -0.670 0.050 -0.102 0.040
C5 -0.643 0.670 -0.687 0.004 0.019 0.026
C6 0.495 1.177 -0.194 -0.012 0.002 -0.005
C7 0.700 2.643 -0.330 0.023 0.011 -0.014
F8 1.894 2.902 -0.937 -0.004 -0.005 -0.003
F9 0.765 3.258 0.889 -0.011 0.000 0.007
C10 1.575 0.345 0.396 0.004 -0.021 -0.014
C11 1.275 -0.583 1.554 0.021 -0.011 -0.011
C12 2.118 0.639 1.765 0.037 0.012 0.016
H13 -2.807 -3.165 -2.264 1.577 1.685 4.027
H14 -1.417 -3.174 -0.754 -0.036 -0.115 -0.218
H15 -3.089 -2.828 -0.280 -0.117 -0.114 -0.254
H16 -0.298 -1.311 -0.247 -0.005 0.017 -0.016
H17 -1.408 1.282 -1.141 -0.018 0.009 -0.011
H18 -0.086 3.131 -0.904 -0.003 -0.006 0.001
H19 2.307 -0.018 -0.316 -0.010 0.006 0.002
H20 1.760 -1.548 1.572 0.003 0.000 0.004
H21 0.274 -0.561 1.959 -0.021 0.001 0.007
H22 1.678 1.460 2.307 -0.002 -0.009 -0.002
H23 3.178 0.502 1.912 -0.027 0.005 0.004

**C=C(CO/C=C\COC)C1CC1**

Energy above the relaxed shape: 0.251 eV

atom x y z Fx Fy Fz
C1 0.606 -0.480 -3.091 0.996 -0.063 -0.895
C2 -0.262 -0.667 -2.125 -1.635 -0.025 1.181
C3 -0.405 -1.994 -1.441 -0.292 -0.287 -0.291
O4 -0.177 -1.948 -0.051 0.119 0.361 0.462
C5 1.115 -1.668 0.246 0.391 0.472 1.240
C6 1.493 -1.025 1.364 -0.111 -0.216 -0.400
C7 0.533 -0.429 2.316 -0.609 -0.300 1.200
O8 0.880 0.928 2.517 -0.267 0.425 -0.120
C9 -0.032 1.601 3.379 1.932 -0.891 1.084
C10 -1.223 0.356 -1.613 2.607 1.152 -0.186
C11 -0.963 1.810 -1.900 0.461 0.148 -0.075
C12 -0.734 1.301 -0.502 -1.342 -0.226 -0.682
H13 1.258 -1.287 -3.400 0.057 -0.004 0.036
H14 0.725 0.454 -3.617 -0.132 0.086 0.000
H15 -1.398 -2.419 -1.534 -0.334 0.245 -0.121
H16 0.255 -2.715 -1.872 0.688 -0.507 -0.450
H17 1.858 -2.035 -0.429 0.276 -0.295 -0.530
H18 2.549 -0.900 1.594 -0.212 -0.101 -0.249
H19 0.538 -0.954 3.320 0.130 0.346 -0.822
H20 -0.496 -0.519 1.941 0.139 0.062 -0.071
H21 0.002 1.098 4.369 -0.201 0.264 -0.326
H22 0.352 2.607 3.515 -0.180 0.090 -0.172
H23 -1.027 1.581 3.027 -1.147 0.087 -0.615
H24 -2.219 0.069 -1.577 -1.594 -0.572 0.192
H25 -1.805 2.449 -2.074 -0.383 0.118 0.039
H26 -0.102 2.108 -2.505 -0.242 -0.341 0.345
H27 0.255 1.192 -0.144 0.717 -0.147 0.214
H28 -1.485 1.539 0.240 0.166 0.119 0.010